# Geometry of Nc1ccc2sc(OC(F)(F)F)nc2c1, C8H5F3N2OS, computed (isolated molecules, Å, at the energy minimum)

20
Nc1ccc2sc(OC(F)(F)F)nc2c1 C8H5F3N2OS
H -4.18 -0.36 -1.44
H -0.77 2.78 -1.74
F 4.71 -0.70 2.51
C 1.98 0.37 0.72
C -0.02 -0.06 -0.01
N 1.07 -0.53 0.73
C -2.21 -0.21 -0.97
H -1.30 -1.77 0.21
C -0.88 1.80 -1.31
H -3.59 -1.65 -0.58
S 1.70 1.85 -0.13
N -3.38 -0.93 -1.25
H -2.84 1.50 -2.11
C 3.49 -0.87 2.02
F 3.49 -1.94 1.25
C -2.04 1.07 -1.51
O 3.19 0.27 1.33
C 0.13 1.22 -0.56
F 2.66 -1.07 3.03
C -1.19 -0.78 -0.21

Rotational constants (GHz): 1.301, 0.289, 0.246